**Bond strengths, computed (isolated molecules, 298.15 K, machine-learned potential, ±0.5 kcal/mol)**

**O=C(Cl)C(=O)CCl**

bond  radicals formed           bond dissociation enthalpy (kcal/mol)
C-H   O=C(Cl)C(=O)[CH]Cl + [H]  87.5
C-C   O=[C]C(=O)Cl + [CH2]Cl    78.6
C-Cl  O=[C]C(=O)CCl + [Cl]      77.6
C-Cl  [CH2]C(=O)C(=O)Cl + [Cl]  72.4
C-C   O=[C]Cl + O=[C]CCl        70.2

**O=C(F)C(=O)OC(F)(F)F**

bond  radicals formed            bond dissociation enthalpy (kcal/mol)
C-F   O=C(F)C(=O)O[C](F)F + [F]  126.9
C-F   O=[C]C(=O)OC(F)(F)F + [F]  116.4
C-O   [O]C(=O)C(=O)F + F[C](F)F  98.6
C-O   O=[C]C(=O)F + [O]C(F)(F)F  98.4
C-C   O=[C]F + O=[C]OC(F)(F)F    83.2